# Conformers of C1CC[C@@H]2[C@@H]3CC[C@@H]3CN[C@H]2CC1 (computed, isolated molecules, atoms numbered as in the SMILES, hydrogens last, ±0.1 kcal/mol)

conformer  shape                                                                       energy above the lowest (kcal/mol)
1          C3 on C4 equatorial; C6 on C5 axial; C7 on C8 axial; C12 on C11 equatorial  0.00
2          differs in other angles                                                     1.46
3          differs in other angles                                                     5.18
4          differs in other angles                                                     5.54
5          differs in other angles                                                     6.97